## Heats of reaction, calculated (isolated molecules, 298.15 K, ±0.8 kcal/mol)

reaction: heat of reaction (kcal/mol)
CP(C)C1CCCCC1 (dimethylphosphinocyclohexane) + ClCl (chlorine) ⇌ CP(CCl)C1CCCCC1 + Cl (hydrogen chloride): -27.8
CS(=O)(=O)C1CCC(C2CC2)CC1 + ClCl (chlorine) ⇌ CS(=O)(=O)C1CCC(C2CC2Cl)CC1 + Cl (hydrogen chloride): -28.3
CS(=O)(=O)C1CCC(C2CO2)CC1 + ClCl (chlorine) ⇌ CS(=O)(=O)C1CCC(Cl)(C2CO2)CC1 + Cl (hydrogen chloride): -32.1
CS(=O)(=O)C1CCC(Cc2ccccc2)CC1 + O[N+](=O)[O-] (nitric acid) ⇌ CS(=O)(=O)C1CCC(Cc2cccc([N+](=O)[O-])c2)CC1 + O (water): -30.4